Calculated enthalpies of isomers (gas phase, 298.15 K, from a machine-learned potential, ±0.2 kcal/mol)

**C8H16N2O2**

| isomer | ΔH relative to the lowest isomer listed (kcal/mol) |
| --- | --- |
| NN[C@H]1CC[C@H]2CO[C@@H]2COC1 | 3.5 |
| NN[C@H]1CC[C@@H]2CO[C@@H]2COC1 | 0.7 |
| NN[C@H]1CC[C@@H]2CO[C@H]2COC1 | 0.0 |
| NN[C@H]1CC[C@H]2CO[C@H]2COC1 | 1.1 |

**C6H10O4**

| isomer | ΔH relative to the lowest isomer listed (kcal/mol) |
| --- | --- |
| CC(=O)O/C=C\[C@H](O)CO | 0.4 |
| CC(=O)O/C=C/[C@H](O)CO | 0.0 |

**C12H14O3S**

| isomer | ΔH relative to the lowest isomer listed (kcal/mol) |
| --- | --- |
| Cc1ccc(CC(=O)/C=C(\O)[S@](C)=O)cc1 | 0.0 |
| Cc1ccc(CC(=O)/C=C(/O)[S@](C)=O)cc1 | 0.4 |

**C8H15NO2**

| isomer | ΔH relative to the lowest isomer listed (kcal/mol) |
| --- | --- |
| COC(=O)C/C=N/CC(C)C | 0.0 |
| COC(=O)C/C=N\CC(C)C | 3.2 |